**Calculated geometry and vibrations of CO[C@@H]1[C@@H](S)O[C@@]2(CC(=O)[C@@H]3CCSCO3)CCC[C@@H]12, C14H22O4S2 (gas phase, Å, at the energy minimum)**

Harmonic vibrations (cm^-1): 17, 34, 47, 62, 74, 99, 111, 121, 143, 163, 171, 200, 214, 224, 244, 256, 279, 292, 311, 330, 350, 381, 398, 420, 442, 466, 491, 515, 562, 604, 608, 635, 688, 705, 719, 741, 808, 831, 840, 852, 858, 864, 868, 901, 913, 931, 969, 985, 997, 1006, 1013, 1020, 1048, 1050, 1055, 1071, 1097, 1103, 1111, 1130, 1147, 1151, 1172, 1186, 1199, 1221, 1227, 1233, 1246, 1254, 1260, 1279, 1285, 1292, 1309, 1311, 1316, 1319, 1334, 1346, 1348, 1360, 1369, 1371, 1379, 1390, 1410, 1472, 1480, 1482, 1482, 1485, 1486, 1494, 1502, 1511, 1515, 1763, 2705, 2968, 3001, 3002, 3012, 3040, 3046, 3055, 3059, 3060, 3070, 3072, 3092, 3099, 3103, 3114, 3116, 3125, 3125, 3127, 3142, 3145
Zero-point energy: 220.3 kcal/mol
Entropy at 298.15 K (vibrations below 60 cm^-1 counted as 60): 607.7 J/(mol K)
Rotational constants (GHz): 0.399, 0.250, 0.209

42
C14H22O4S2
C -3.33 1.18 -0.45
O -2.63 -0.01 -0.16
C -1.95 0.04 1.08
C -0.68 0.91 1.00
S -0.56 1.94 2.49
O 0.42 0.04 0.87
C -0.00 -1.33 0.75
C 0.04 -1.74 -0.73
C 1.35 -1.34 -1.34
O 2.34 -2.03 -1.27
C 1.46 0.00 -2.07
C 2.52 0.88 -1.41
C 2.68 2.21 -2.13
S 1.12 3.13 -2.17
C 0.18 1.78 -2.91
O 0.18 0.61 -2.13
C 0.88 -2.15 1.68
C 0.36 -1.76 3.06
C -1.16 -1.65 2.88
C -1.40 -1.35 1.38
H -4.05 1.40 0.35
H -2.66 2.03 -0.56
H -3.86 1.02 -1.38
H -2.64 0.39 1.85
H -0.71 1.57 0.13
H 0.53 2.61 2.09
H -0.04 -2.83 -0.80
H -0.79 -1.27 -1.25
H 1.78 -0.23 -3.10
H 2.23 1.05 -0.38
H 3.46 0.33 -1.43
H 3.03 2.06 -3.16
H 3.40 2.84 -1.62
H -0.85 2.11 -3.00
H 0.59 1.57 -3.91
H 1.93 -1.95 1.52
H 0.70 -3.21 1.49
H 0.64 -2.47 3.84
H 0.77 -0.78 3.34
H -1.64 -2.60 3.13
H -1.60 -0.89 3.52
H -2.05 -2.09 0.91